Bonds broken and formed, calculated (gas phase, 298.15 K, bond dissociation enthalpies in kcal/mol, ±0.4 kcal/mol):

CB[N+](=O)[O-] + chlorine, ClCl → O=[N+]([O-])BCCl + hydrogen chloride, Cl: ΔH -21.8 kcal/mol
  broken: C-H in CB[N+](=O)[O-] 95.6, Cl-Cl in chlorine, ClCl 57.8
  formed: C-Cl in O=[N+]([O-])BCCl 72.2, H-Cl in hydrogen chloride, Cl 103.0

CB[SiH3] + chloromethane, CCl → methane, C + [SiH3]BCCl: ΔH -3.7 kcal/mol
  broken: H-C in CB[SiH3] 93.5, C-Cl in chloromethane, CCl 83.6
  formed: H-C in methane, C 104.7, C-Cl in [SiH3]BCCl 76.1

CBc1cccs1 + hydrogen, [H][H] → thiophene, c1ccsc1 + BC: ΔH 12.0 kcal/mol
  broken: C-B in CBc1cccs1 130.0, H-H in hydrogen, [H][H] 104.1
  formed: C-H in thiophene, c1ccsc1 117.9, B-H in BC 104.2